Bond strengths (calculated, isolated molecules, 298.15 K, some bonds left out, machine-learned potential, ±2 kJ/mol):

NCC1(Cl)CCCOC1:

{"bond": "N-H", "radicals_formed": "[NH]CC1(Cl)CCCOC1 + [H] (hydrogen atom)", "bond_dissociation_enthalpy_kj_per_mol": 419.1}
{"bond": "C-H", "radicals_formed": "NCC1(Cl)C[CH]COC1 + [H] (hydrogen atom)", "bond_dissociation_enthalpy_kj_per_mol": 416.2}
{"bond": "C-H", "radicals_formed": "NCC1(Cl)[CH]CCOC1 + [H] (hydrogen atom)", "bond_dissociation_enthalpy_kj_per_mol": 410.8}
{"bond": "C-H", "radicals_formed": "NCC1(Cl)CC[CH]OC1 + [H] (hydrogen atom)", "bond_dissociation_enthalpy_kj_per_mol": 402.3}
{"bond": "C-H", "radicals_formed": "N[CH]C1(Cl)CCCOC1 + [H] (hydrogen atom)", "bond_dissociation_enthalpy_kj_per_mol": 376.1}
{"bond": "C-Cl", "radicals_formed": "NC[C]1CCCOC1 + [Cl] (chlorine atom)", "bond_dissociation_enthalpy_kj_per_mol": 363.5}
{"bond": "C-N", "radicals_formed": "[NH2] (amino radical) + [CH2]C1(Cl)CCCOC1", "bond_dissociation_enthalpy_kj_per_mol": 358.5}
{"bond": "C-C", "radicals_formed": "[CH2]N + Cl[C]1CCCOC1", "bond_dissociation_enthalpy_kj_per_mol": 343.2}

NCC1(Cl)CCNCC1:

{"bond": "N-H", "radicals_formed": "[NH]CC1(Cl)CCNCC1 + [H] (hydrogen atom)", "bond_dissociation_enthalpy_kj_per_mol": 420.3}
{"bond": "C-H", "radicals_formed": "NCC1(Cl)[CH]CNCC1 + [H] (hydrogen atom)", "bond_dissociation_enthalpy_kj_per_mol": 414.9}
{"bond": "N-H", "radicals_formed": "NCC1(Cl)CC[N]CC1 + [H] (hydrogen atom)", "bond_dissociation_enthalpy_kj_per_mol": 400.0}
{"bond": "C-H", "radicals_formed": "NCC1(Cl)C[CH]NCC1 + [H] (hydrogen atom)", "bond_dissociation_enthalpy_kj_per_mol": 386.6}
{"bond": "C-H", "radicals_formed": "N[CH]C1(Cl)CCNCC1 + [H] (hydrogen atom)", "bond_dissociation_enthalpy_kj_per_mol": 381.3}
{"bond": "C-Cl", "radicals_formed": "NC[C]1CCNCC1 + [Cl] (chlorine atom)", "bond_dissociation_enthalpy_kj_per_mol": 365.5}
{"bond": "C-N", "radicals_formed": "[NH2] (amino radical) + [CH2]C1(Cl)CCNCC1", "bond_dissociation_enthalpy_kj_per_mol": 361.9}
{"bond": "C-C", "radicals_formed": "[CH2]N + Cl[C]1CCNCC1", "bond_dissociation_enthalpy_kj_per_mol": 341.6}